# Proton affinities (calculated, isolated molecules, 298.15 K, ±2 kJ/mol)

## Cc1cnnc(C#N)c1

ion formed: atom, proton affinity (kJ/mol)
- Cc1c[nH+]nc(C#N)c1: N, 877
- Cc1cn[nH+]c(C#N)c1: N, 876
- Cc1cnnc(C#[NH+])c1: N, 783

## Cc1cnnc(C=O)c1

- Cc1cn[nH+]c(C=O)c1: N, 907
- Cc1c[nH+]nc(C=O)c1: N, 902
- Cc1cnnc(C=[OH+])c1: O, 815

## Cc1cnncn1

- Cc1cn[nH+]cn1: N, 892
- Cc1c[nH+]ncn1: N, 876
- Cc1cnnc[nH+]1: N, 849

## Cc1cnnn1C(C1CC1)[N+](=O)[O-]

- Cc1c[nH+]nn1C(C1CC1)[N+](=O)[O-]: N, 915
- Cc1cn[nH+]n1C(C1CC1)[N+](=O)[O-]: N, 872

## Cc1cnno1

- Cc1c[nH+]no1: N, 822
- Cc1cn[nH+]o1: N, 796

## Cc1cnoc1CCO

- Cc1c[nH+]oc1CCO: N, 896